Bond dissociation enthalpy by substituent, computed (gas phase, 298.15 K, ±2 kJ/mol)

substituent: molecule; product; bond dissociation enthalpy (kJ/mol)
propargyl: C#CCCC(CN)Oc1ccccc1; C#CCCC(C[NH])Oc1ccccc1 + [H]; 420
fluoromethyl: NCC(CCF)Oc1ccccc1; [NH]CC(CCF)Oc1ccccc1 + [H]; 422
H: CC(CN)Oc1ccccc1; CC(C[NH])Oc1ccccc1 + [H]; 420
trimethylsilyl: C[Si](C)(C)CC(CN)Oc1ccccc1; C[Si](C)(C)CC(C[NH])Oc1ccccc1 + [H]; 420
chloro: NCC(CCl)Oc1ccccc1; [NH]CC(CCl)Oc1ccccc1 + [H]; 422
trifluoromethyl: NCC(CC(F)(F)F)Oc1ccccc1; [NH]CC(CC(F)(F)F)Oc1ccccc1 + [H]; 425